Conformers (computed, isolated molecules, atoms numbered as in the SMILES, hydrogens last, ±0.4 kJ/mol):

O=C(O)c1coc(/C=N\c2ccncc2[C@@H](Cl)C2CCCCC2)c1

conformer: shape, energy above the lowest (kJ/mol)
1: O1-C2-O3-H25 0°; O1-C2-C4-C5 -180°; O6-C7-C8-N9 176°; C8-N9-C10-C11 -80°; C14-C15-C16-Cl17 110°; C16 on C18 equatorial, 0.0
2: O1-C2-O3-H25 0°; O1-C2-C4-C5 0°; O6-C7-C8-N9 1°; C8-N9-C10-C11 -85°; C14-C15-C16-Cl17 111°; C16 on C18 equatorial, 3.6
3: O1-C2-O3-H25 0°; O1-C2-C4-C5 -180°; O6-C7-C8-N9 -7°; C8-N9-C10-C11 99°; C14-C15-C16-Cl17 -75°; C16 on C18 equatorial, 3.7
4: O1-C2-O3-H25 0°; O1-C2-C4-C5 180°; O6-C7-C8-N9 -2°; C8-N9-C10-C11 -65°; C14-C15-C16-Cl17 -45°; C16 on C18 equatorial, 7.6
5: O1-C2-O3-H25 0°; O1-C2-C4-C5 0°; O6-C7-C8-N9 178°; C8-N9-C10-C11 -81°; C14-C15-C16-Cl17 134°; C16 on C18 equatorial, 13.6

O=C(O)c1cocc1CCc1nn[nH]n1

1: O1-C2-O3-H16 0°; O1-C2-C4-C5 179°; C7-C8-C9-C10 -103°; C8-C9-C10-C11 59°; C9-C10-C11-N12 54°, 0.0
2: O1-C2-O3-H16 -1°; O1-C2-C4-C5 -179°; C7-C8-C9-C10 -106°; C8-C9-C10-C11 57°; C9-C10-C11-N12 -109°, 2.9
3: O1-C2-O3-H16 0°; O1-C2-C4-C5 -180°; C7-C8-C9-C10 2°; C8-C9-C10-C11 67°; C9-C10-C11-N12 -114°, 5.2
4: O1-C2-O3-H16 1°; O1-C2-C4-C5 176°; C7-C8-C9-C10 92°; C8-C9-C10-C11 68°; C9-C10-C11-N12 -83°, 5.2
5: O1-C2-O3-H16 0°; O1-C2-C4-C5 -180°; C7-C8-C9-C10 106°; C8-C9-C10-C11 -177°; C9-C10-C11-N12 62°, 5.5

O=C(O)c1conn1

1: O1-C2-O3-H9 0°; O1-C2-C4-C5 0°, 0.0
2: O1-C2-O3-H9 -180°; O1-C2-C4-C5 0°; hydrogen bond O3-H···N8 2.22 Å, 4.7

O=C(O)c1csnc1C#Cc1nncc2ccccc12

1: O1-C2-O3-H21 0°; O1-C2-C4-C5 -180°, 0.0
2: O1-C2-O3-H21 0°; O1-C2-C4-C5 0°, 5.5
3: O1-C2-O3-H21 0°; O1-C2-C4-C5 -173°, 9.7
4: O1-C2-O3-H21 0°; O1-C2-C4-C5 172°, 10.3

O=C(O)c1n[nH]c(CO)n1

1: O1-C2-O3-H11 -180°; O1-C2-C4-N5 0°; N6-C7-C8-O9 1°; C7-C8-O9-H15 -179°; hydrogen bond O3-H···N10 2.09 Å, 0.0
2: O1-C2-O3-H11 180°; O1-C2-C4-N5 1°; N6-C7-C8-O9 18°; C7-C8-O9-H15 85°; hydrogen bond O3-H···N10 2.09 Å, 2.2
3: O1-C2-O3-H11 -180°; O1-C2-C4-N5 179°; N6-C7-C8-O9 1°; C7-C8-O9-H15 -179°; hydrogen bond O3-H···N5 2.11 Å, 2.9
4: O1-C2-O3-H11 0°; O1-C2-C4-N5 -180°; N6-C7-C8-O9 1°; C7-C8-O9-H15 -179°, 4.2
5: O1-C2-O3-H11 0°; O1-C2-C4-N5 1°; N6-C7-C8-O9 0°; C7-C8-O9-H15 179°, 5.1

O=C(O)c1n[nH]cc1/C=C(/C=N/O)Sc1cccc(S)c1

1: O1-C2-O3-H22 177°; O1-C2-C4-N5 -172°; C7-C8-C9-C10 43°; C9-C10-C11-N12 179°; C11-N12-O13-H27 -179°; hydrogen bond O3-H···N5 2.12 Å, 0.0
2: O1-C2-O3-H22 -180°; O1-C2-C4-N5 180°; C7-C8-C9-C10 -10°; C9-C10-C11-N12 179°; C11-N12-O13-H27 179°; hydrogen bond O3-H···N5 2.07 Å, 3.3
3: O1-C2-O3-H22 180°; O1-C2-C4-N5 179°; C7-C8-C9-C10 56°; C9-C10-C11-N12 179°; C11-N12-O13-H27 -179°; hydrogen bond O3-H···N5 2.11 Å, 3.7
4: O1-C2-O3-H22 180°; O1-C2-C4-N5 179°; C7-C8-C9-C10 56°; C9-C10-C11-N12 178°; C11-N12-O13-H27 -179°; hydrogen bond O3-H···N5 2.11 Å, 4.6
5: O1-C2-O3-H22 -180°; O1-C2-C4-N5 180°; C7-C8-C9-C10 20°; C9-C10-C11-N12 34°; C11-N12-O13-H27 -179°; hydrogen bond O3-H···N5 2.08 Å, 10.7